Computed geometry of NNc1ncn(C#C[C@@H](Nc2nnns2)c2ccc(NO)cc2)n1, C12H12N10OS (gas phase, Å, at the energy minimum)

Rotational constants (GHz): 0.183, 0.136, 0.083

36
C12H12N10OS
N 0.4020 -3.5410 1.9257
H 4.8108 1.4127 -3.5946
C 3.3412 1.1972 -2.2513
N 0.8795 -2.5142 -0.1275
H 0.5921 -2.4636 -1.0906
N -5.0284 3.2116 0.5604
H -5.1468 2.8039 -0.3574
H 4.9998 -0.0676 -1.7212
N -4.2271 0.5835 2.9455
H 0.2281 0.9432 -0.9548
N -0.4384 -5.5852 1.5726
H -5.7640 2.5013 2.3076
N -0.0697 -4.7091 2.4140
N -3.1252 1.2434 1.0597
C 0.3991 -3.5467 0.6078
H 3.6947 -1.4231 -0.1319
C -1.2223 -0.1747 1.3259
C 1.9983 1.4777 -2.0347
C 3.9512 0.1460 -1.5596
C 1.2710 0.7128 -1.1260
C 3.2189 -0.6074 -0.6606
H -2.7202 -0.8041 3.5585
N 4.1494 1.9901 -3.0919
C 1.8694 -0.3301 -0.4318
O 3.3873 2.6563 -4.0874
C 1.1006 -1.2148 0.5237
C -3.0977 -0.0706 2.8669
H 1.7109 -1.4180 1.4042
H 1.5254 2.2807 -2.5767
H -4.0608 3.5150 0.6169
S -0.2148 -5.0154 -0.0196
N -2.4097 0.2913 1.7580
H 3.5945 3.5812 -3.9347
N -5.2444 2.1882 1.5058
C -4.1972 1.3645 1.8201
C -0.1572 -0.6147 0.9789